# Computed conformers (gas phase, atoms numbered as in the SMILES, hydrogens last, ±0.4 kJ/mol)

## C[S@@](=O)/N=C\C=C\C1CC1

conformer: shape, energy above the lowest (kJ/mol)
1: C1-S2-N4-C5 -132°; N4-C5-C6-C7 -179°; C6-C7-C8-C9 32°, 0.0
2: C1-S2-N4-C5 -130°; N4-C5-C6-C7 -179°; C6-C7-C8-C9 38°, 0.0
3: C1-S2-N4-C5 107°; N4-C5-C6-C7 -177°; C6-C7-C8-C9 -145°, 12.5

## COCCOP(=O)(O)O

1: C1-O2-C3-C4 -76°; O2-C3-C4-O5 -63°; C3-C4-O5-P6 83°; C4-O5-P6-O7 35°; O5-P6-O8-H17 -104°; hydrogen bond O9-H···O2 1.87 Å, 0.0
2: C1-O2-C3-C4 -179°; O2-C3-C4-O5 -67°; C3-C4-O5-P6 99°; C4-O5-P6-O7 44°; O5-P6-O8-H17 -107°; hydrogen bond O9-H···O2 1.80 Å, 4.2
3: C1-O2-C3-C4 170°; O2-C3-C4-O5 -68°; C3-C4-O5-P6 106°; C4-O5-P6-O7 -174°; O5-P6-O8-H17 -20°; hydrogen bond O8-H···O2 1.74 Å, 6.9
4: C1-O2-C3-C4 177°; O2-C3-C4-O5 66°; C3-C4-O5-P6 -97°; C4-O5-P6-O7 -39°; O5-P6-O8-H17 -47°; hydrogen bond O8-H···O2 1.83 Å, 9.0

## COC(=O)N1[C@@H](OC)N[C@H]2CCCC[C@@H]21

1: C1-O2-C3-O4 3°; O2-C3-N5-C6 32°; N5-C6-O7-C8 -178°; N9 on C10 equatorial; N5 on C15 equatorial, 0.0
2: C1-O2-C3-O4 2°; O2-C3-N5-C6 -165°; N5-C6-O7-C8 -119°; N9 on C10 equatorial; N5 on C15 equatorial, 0.3
3: C1-O2-C3-O4 2°; O2-C3-N5-C6 22°; N5-C6-O7-C8 -130°; N9 on C10 equatorial; N5 on C15 equatorial, 0.9
4: C1-O2-C3-O4 2°; O2-C3-N5-C6 -167°; N5-C6-O7-C8 55°; N9 on C10 equatorial; N5 on C15 equatorial, 1.7

## COC(=O)N1[C@@H](OC)N[C@H]2CCCC[C@H]21

1: C1-O2-C3-O4 0°; O2-C3-N5-C6 170°; N5-C6-O7-C8 -75°; N9 on C10 axial; N5 on C15 equatorial, 0.0
2: C1-O2-C3-O4 0°; O2-C3-N5-C6 -177°; N5-C6-O7-C8 -110°; N9 on C10 axial; N5 on C15 equatorial, 2.5
3: C1-O2-C3-O4 0°; O2-C3-N5-C6 2°; N5-C6-O7-C8 -131°; N9 on C10 axial; N5 on C15 equatorial, 5.8
4: C1-O2-C3-O4 0°; O2-C3-N5-C6 3°; N5-C6-O7-C8 -139°; N9 on C10 axial; N5 on C15 equatorial, 6.0

## CCC[C@@H](C)CF

1: C1-C2-C3-C4 175°; C2-C3-C4-C5 63°; C3-C4-C6-F7 175°, 0.0
2: C1-C2-C3-C4 60°; C2-C3-C4-C5 59°; C3-C4-C6-F7 175°, 1.1
3: C1-C2-C3-C4 -173°; C2-C3-C4-C5 175°; C3-C4-C6-F7 70°, 3.9
4: C1-C2-C3-C4 179°; C2-C3-C4-C5 -62°; C3-C4-C6-F7 172°, 4.0
5: C1-C2-C3-C4 -59°; C2-C3-C4-C5 177°; C3-C4-C6-F7 71°, 4.8

## COc1ccc(-c2ccc(N)o2)cc1

1: C1-O2-C3-C4 0°; C5-C6-C7-C8 178°; C9-C10-N11-H22 147°, 0.0
2: C1-O2-C3-C4 0°; C5-C6-C7-C8 -8°; C9-C10-N11-H22 21°, 0.7